# Bonds broken and formed (computed, isolated molecules, 298.15 K, bond dissociation enthalpies in kJ/mol, ±2 kJ/mol)

Cc1cc(NO)cc(C(F)F)c1 + ClCl (chlorine) → Cl (hydrogen chloride) + Cc1cc(NO)c(Cl)c(C(F)F)c1; broken H-C in Cc1cc(NO)cc(C(F)F)c1 478, Cl-Cl in ClCl (chlorine) 242; formed H-Cl in Cl (hydrogen chloride) 431, C-Cl in Cc1cc(NO)c(Cl)c(C(F)F)c1 409; ΔH 720 - 840 = -120 kJ/mol